Enthalpies of isomers (calculated, gas phase, 298.15 K):

C10H7Cl2NO2 (±1 kJ/mol):

isomer,relative enthalpy (kJ/mol)
O=C1NC(=O)[C@H](c2ccc(Cl)cc2)[C@@H]1Cl,4.9
O=C1NC(=O)[C@H](c2ccc(Cl)cc2)[C@H]1Cl,0.0

C7H12O3 (±0.8 kJ/mol):

isomer,relative enthalpy (kJ/mol)
C[C@H]1CCC[C@H](C(=O)O)O1,9.1
C[C@H]1CCC[C@@H](C(=O)O)O1,0.0

C15H14N2O (±3 kJ/mol):

isomer,relative enthalpy (kJ/mol)
Cc1cccc(C#Cc2ccc(CN)cc2O)n1,177.7
COc1nc2ccc(Cc3ccccc3)cc2[nH]1,22.7
OCc1ccc2nc(Cc3ccccc3)[nH]c2c1,7.5
O=C(Nc1cccc2c1CCC2)c1ccncc1,0.0

C11H14O4 (±3 kJ/mol):

isomer,relative enthalpy (kJ/mol)
COC[C@H](OC(C)=O)Oc1ccccc1,49.2
CC(=O)O[C@H](CCO)Oc1ccccc1,0.0

C5H9O2P (±0.8 kJ/mol):

isomer,relative enthalpy (kJ/mol)
CP(C)/C=C\C(=O)O,0.1
CP(C)/C=C/C(=O)O,0.0

C7H14O2S (±0.8 kJ/mol):

isomer,relative enthalpy (kJ/mol)
C=CC[C@H](O)[C@@H](O)CSC,3.5
C=CC[C@H](O)[C@H](O)CSC,0.0

C12H12O2 (±1 kJ/mol):

isomer,relative enthalpy (kJ/mol)
C#CCC(=C)CO/C=C/c1ccco1,1.6
C#CCC(=C)CO/C=C\c1ccco1,0.0

C7H8N2OS (±2 kJ/mol):

isomer,relative enthalpy (kJ/mol)
CC#Cc1cc([S@](C)=O)n[nH]1,314.4
CSc1cncc(C(N)=O)c1,0.0